Isomers of C6H13F3O2Si, computed (gas phase, 298.15 K, ±2 kJ/mol):

{"isomer": "C[Si](C)(C)[C@@H](O)COC(F)(F)F", "delta_h_relative_to_the_lowest_isomer_listed_kj_per_mol": 0}
{"isomer": "C[Si](C)(C)COCOC(F)(F)F", "delta_h_relative_to_the_lowest_isomer_listed_kj_per_mol": 27}